## Enthalpies of isomers, calculated (gas phase, 298.15 K)

### C9H14O2 (±0.2 kcal/mol)

| isomer | ΔH relative to the lowest isomer listed (kcal/mol) |
| --- | --- |
| C=C[C@@H]1CCC[C@@H]1OC(C)=O | 0.0 |
| C=C[C@@H]1CCC[C@H]1OC(C)=O | 0.0 |

### C14H20N2O2S (±0.8 kcal/mol)

| isomer | ΔH relative to the lowest isomer listed (kcal/mol) |
| --- | --- |
| Cc1ccc(C)c(NC(=O)N[C@@H]2C[C@@H](CO)CS2)c1 | 0.0 |
| CN[C@@H]1CC[C@@H]2CC[C@@H](S(=O)(=O)c3ccccn3)[C@@H]21 | 32.5 |
| O=S(=O)(c1ccncc1)[C@@H]1C[C@H]2CCCCC[C@H]2N1 | 32.6 |
| O[C@@H]([C@@H]1C[C@H]2CCCS[C@H]2C1)N1CCc2nocc21 | 62.9 |

### C9H13ClO (±0.2 kcal/mol)

| isomer | ΔH relative to the lowest isomer listed (kcal/mol) |
| --- | --- |
| O=C1CC[C@@H](Cl)C[C@@H]1C1CC1 | 0.0 |
| O=C1CC[C@@H](Cl)C[C@H]1C1CC1 | 0.7 |

### C10H13ClO2 (±0.6 kcal/mol)

| isomer | ΔH relative to the lowest isomer listed (kcal/mol) |
| --- | --- |
| COC(Cl)(Cc1ccccc1)OC | 0.0 |
| COC(C)(OC)c1ccc(Cl)cc1 | 1.5 |
| COC(Cc1ccc(Cl)cc1)OC | 4.7 |

### C9H7BFNO3 (±0.7 kcal/mol)

| isomer | ΔH relative to the lowest isomer listed (kcal/mol) |
| --- | --- |
| OB(O)Oc1nccc2ccc(F)cc12 | 0.0 |
| OB(O)c1cc(-c2ccc(F)cc2)no1 | 64.4 |

### C4H8Br2O (±0.3 kcal/mol)

| isomer | ΔH relative to the lowest isomer listed (kcal/mol) |
| --- | --- |
| OCC[C@@H](Br)CBr | 0.0 |
| CO[C@@H](Br)CCBr | 5.4 |
| COCCC(Br)Br | 13.1 |